## Geometry, computed (gas phase, Å, at the energy minimum)

24
C8H13NO2
C 2.219 0.291 -2.258
C 2.676 0.247 -3.652
H -0.421 -0.677 3.884
C -1.181 -0.211 -0.566
H -2.691 -0.405 0.921
H -0.200 1.461 2.846
H 0.917 -0.640 -0.046
N -0.779 -0.290 1.868
H -0.983 -2.066 2.948
C 0.282 -0.226 -0.817
C -1.102 -0.994 3.096
C 0.785 0.287 -1.945
H 1.939 0.206 -4.444
H -0.626 1.671 1.147
O 2.706 1.468 -2.921
C -1.646 -0.718 0.788
H -1.627 -1.811 0.739
H 2.883 -0.091 -1.492
H 0.115 0.729 -2.674
H -2.132 -0.800 3.431
H -1.908 1.446 2.353
O -1.983 0.158 -1.400
C -0.889 1.146 2.065
H 3.645 -0.183 -3.871

Structure: CN(C)CC(=O)/C=C/[C@H]1CO1